**Computed isomers (isolated molecules, 298.15 K)**

C10H11F3N2O2S (±0.3 kcal/mol)

isomer: ΔH relative to the lowest isomer listed (kcal/mol)
- FC(F)(F)Oc1nnc(/C=C/[C@@H]2CCCCO2)s1: 0.0
- FC(F)(F)Oc1nnc(/C=C\[C@@H]2CCCCO2)s1: 1.3

C7H6N2O (±0.5 kcal/mol)

- Oc1ccc2nc[nH]c2c1: 0.0
- C#Cc1cc(C(C)=O)n[nH]1: 55.1
- C=Cc1cc(CC#N)no1: 56.2
- COc1cnccc1C#N: 28.8
- N#Cc1cnccc1CO: 19.7
- N#Cc1cncc(CO)c1: 21.4
- COc1ccncc1C#N: 25.4
- C=CCc1cc(C#N)no1: 62.6
- C#Cc1cc(C(C)=O)[nH]n1: 54.9
- COc1cncc(C#N)c1: 27.7
- N#Cc1ccncc1CO: 21.8
- N#Cc1cc(C2CC2)on1: 68.1

C10H8N2O3 (±0.7 kcal/mol)

- O=C/N=C/C=C/c1ccc([N+](=O)[O-])cc1: 93.1
- N#C[C@@H](NC(=O)c1ccccc1)C(=O)O: 0.0
- N#Cc1ccc([C@@H](C=O)C[N+](=O)[O-])cc1: 82.2
- O=[N+]([O-])c1ccc(Oc2ccccc2)[nH]1: 86.2
- O=C(O)Cc1nccc(-c2ccco2)n1: 8.9